**Computed deprotonation enthalpies (gas phase, 298.15 K, ±2 kJ/mol)**

**Oc1ccc2nc(Br)[nH]c2c1**

| ion formed | atom | deprotonation enthalpy (kJ/mol) |
| --- | --- | --- |
| Oc1ccc2nc(Br)[n-]c2c1 | N | 1386 |
| [O-]c1ccc2nc(Br)[nH]c2c1 | O | 1435 |

**Oc1ccc2nc(Cc3ccccc3)[nH]c2c1**

| ion formed | atom | deprotonation enthalpy (kJ/mol) |
| --- | --- | --- |
| Oc1ccc2nc(Cc3ccccc3)[n-]c2c1 | N | 1420 |
| [O-]c1ccc2nc(Cc3ccccc3)[nH]c2c1 | O | 1455 |

**Oc1ccc2nc(Cl)[nH]c2c1**

| ion formed | atom | deprotonation enthalpy (kJ/mol) |
| --- | --- | --- |
| Oc1ccc2nc(Cl)[n-]c2c1 | N | 1388 |
| [O-]c1ccc2nc(Cl)[nH]c2c1 | O | 1437 |

**Oc1ccc2nc(F)[nH]c2c1**

| ion formed | atom | deprotonation enthalpy (kJ/mol) |
| --- | --- | --- |
| Oc1ccc2nc(F)[n-]c2c1 | N | 1387 |
| [O-]c1ccc2nc(F)[nH]c2c1 | O | 1444 |

**Oc1ccc2nc(O)[nH]c2c1**

| ion formed | atom | deprotonation enthalpy (kJ/mol) |
| --- | --- | --- |
| [O-]c1nc2ccc(O)cc2[nH]1 | O | 1395 |
| Oc1ccc2nc(O)[n-]c2c1 | N | 1416 |
| [O-]c1ccc2nc(O)[nH]c2c1 | O | 1461 |

**Oc1ccc2nc(S)[nH]c2c1**

| ion formed | atom | deprotonation enthalpy (kJ/mol) |
| --- | --- | --- |
| Oc1ccc2nc([S-])[nH]c2c1 | S | 1370 |
| Oc1ccc2nc(S)[n-]c2c1 | N | 1400 |
| [O-]c1ccc2nc(S)[nH]c2c1 | O | 1441 |

**Oc1ccc2nc[nH]c2c1**

| ion formed | atom | deprotonation enthalpy (kJ/mol) |
| --- | --- | --- |
| Oc1ccc2nc[n-]c2c1 | N | 1425 |
| [O-]c1ccc2nc[nH]c2c1 | O | 1454 |

**Oc1nc2ccc(C(F)(F)F)cc2[nH]1**

| ion formed | atom | deprotonation enthalpy (kJ/mol) |
| --- | --- | --- |
| [O-]c1nc2ccc(C(F)(F)F)cc2[nH]1 | O | 1355 |
| Oc1nc2ccc(C(F)(F)F)cc2[n-]1 | N | 1379 |

**Oc1nc2ccc(C3CC3)cc2[nH]1**

| ion formed | atom | deprotonation enthalpy (kJ/mol) |
| --- | --- | --- |
| [O-]c1nc2ccc(C3CC3)cc2[nH]1 | O | 1392 |
| Oc1nc2ccc(C3CC3)cc2[n-]1 | N | 1417 |

**Oc1nc2ccc(Cc3ccccc3)cc2[nH]1**

| ion formed | atom | deprotonation enthalpy (kJ/mol) |
| --- | --- | --- |
| [O-]c1nc2ccc(Cc3ccccc3)cc2[nH]1 | O | 1385 |
| Oc1nc2ccc(Cc3ccccc3)cc2[n-]1 | N | 1409 |

**Oc1nc2ccc(S)cc2[nH]1**

| ion formed | atom | deprotonation enthalpy (kJ/mol) |
| --- | --- | --- |
| [O-]c1nc2ccc(S)cc2[nH]1 | O | 1370 |
| Oc1nc2ccc(S)cc2[n-]1 | N | 1395 |
| Oc1nc2ccc([S-])cc2[nH]1 | S | 1422 |

**Sc1ccc2nc(-c3ccccc3)[nH]c2c1**

| ion formed | atom | deprotonation enthalpy (kJ/mol) |
| --- | --- | --- |
| Sc1ccc2nc(-c3ccccc3)[n-]c2c1 | N | 1385 |
| [S-]c1ccc2nc(-c3ccccc3)[nH]c2c1 | S | 1408 |